**Calculated conformers (gas phase, atoms numbered as in the SMILES, hydrogens last, ±0.1 kcal/mol)**

CSCc1cccc(-c2ccc(C#N)cc2)c1

conformer	shape	ΔE (kcal/mol)
1	C1-S2-C3-C4 -61°; S2-C3-C4-C5 115°; C7-C8-C9-C10 -142°	0.00
2	C1-S2-C3-C4 62°; S2-C3-C4-C5 72°; C7-C8-C9-C10 39°	0.18
3	C1-S2-C3-C4 61°; S2-C3-C4-C5 66°; C7-C8-C9-C10 142°	0.19
4	C1-S2-C3-C4 179°; S2-C3-C4-C5 97°; C7-C8-C9-C10 -141°	1.11

N#Cc1nc2ccc3c(c2cc1CCO)CCCCCC3

conformer	shape	ΔE (kcal/mol)
1	C11-C12-C13-C14 93°; C12-C13-C14-O15 -65°; C13-C14-O15-H29 171°	0.00
2	C11-C12-C13-C14 98°; C12-C13-C14-O15 179°; C13-C14-O15-H29 -72°	0.56
3	C11-C12-C13-C14 90°; C12-C13-C14-O15 -64°; C13-C14-O15-H29 -78°	1.07
4	C11-C12-C13-C14 80°; C12-C13-C14-O15 60°; C13-C14-O15-H29 180°	2.00
5	C11-C12-C13-C14 95°; C12-C13-C14-O15 -65°; C13-C14-O15-H29 172°	2.57

CP(C)c1ccc(O)cc1S(=O)(=O)CS(=O)(=O)c1cnccn1

conformer	shape	ΔE (kcal/mol)
1	C1-P2-C4-C5 13°; C6-C7-O8-H32 -178°; C9-C10-S11-O12 135°; C10-S11-C14-S15 72°; S11-C14-S15-O16 -177°	0.00
2	C1-P2-C4-C5 14°; C6-C7-O8-H32 -174°; C9-C10-S11-O12 134°; C10-S11-C14-S15 80°; S11-C14-S15-O16 58°	0.54
3	C1-P2-C4-C5 12°; C6-C7-O8-H32 -1°; C9-C10-S11-O12 2°; C10-S11-C14-S15 68°; S11-C14-S15-O16 -48°	0.65
4	C1-P2-C4-C5 12°; C6-C7-O8-H32 -176°; C9-C10-S11-O12 139°; C10-S11-C14-S15 60°; S11-C14-S15-O16 171°	2.65
5	C1-P2-C4-C5 -13°; C6-C7-O8-H32 1°; C9-C10-S11-O12 -2°; C10-S11-C14-S15 -54°; S11-C14-S15-O16 -168°	3.08

C#C[C@@H](C#Cc1nc[nH]n1)c1c(CN)cccc1[Si](C)(C)C

conformer	shape	ΔE (kcal/mol)
1	C2-C3-C11-C12 -68°; C11-C12-C13-N14 -118°; C12-C13-N14-H29 71°; C17-C18-Si19-C20 120°	0.00
2	C2-C3-C11-C12 -62°; C11-C12-C13-N14 100°; C12-C13-N14-H29 53°; C17-C18-Si19-C20 119°	1.08
3	C2-C3-C11-C12 -69°; C11-C12-C13-N14 155°; C12-C13-N14-H29 -72°; C17-C18-Si19-C20 2°	1.21